## Geometry (computed, gas phase, Å, at the energy minimum)

### CC(=O)Nc1nc(S(C)(=O)=O)c[nH]1, C6H9N3O3S

Rotational constants (GHz): 2.242, 0.320, 0.299

22
CC(=O)Nc1nc(S(C)(=O)=O)c[nH]1 C6H9N3O3S
H -0.391 0.125 -2.327
H 0.603 -1.345 2.605
C -0.023 -0.445 -0.419
C 0.711 2.943 2.275
N -0.537 -0.639 -1.692
H -0.533 -2.277 0.426
H 0.535 3.258 1.250
O -1.395 -2.708 -1.359
C -1.209 -1.758 -2.101
S 1.794 1.552 2.244
C 0.509 -0.834 1.666
C 0.919 0.405 1.265
H -1.195 -0.995 -4.131
C -1.725 -1.715 -3.512
O 1.864 0.985 3.560
H 1.231 3.719 2.833
H -2.780 -1.446 -3.486
H -1.639 -2.707 -3.943
N 0.580 0.654 -0.048
N -0.095 -1.378 0.560
H -0.213 2.661 2.771
O 2.988 1.946 1.562

### CC(=O)Oc1c[nH]c(C)n1, C6H8N2O2

Rotational constants (GHz): 4.450, 0.726, 0.629

18
CC(=O)Oc1c[nH]c(C)n1 C6H8N2O2
H 0.053 3.979 0.885
C -1.018 0.375 -0.711
N 0.806 0.907 0.522
N -0.834 1.745 -0.685
C 0.018 -0.096 0.046
H 0.977 3.914 -0.619
H -1.417 2.419 -1.144
C 0.265 2.015 0.062
H -1.815 -0.106 -1.238
H 1.691 3.317 0.884
O -1.258 -2.347 -0.793
H 1.378 -3.705 0.258
O 0.393 -1.368 0.397
H 0.149 -3.764 1.513
C -0.298 -2.430 -0.076
C 0.770 3.390 0.314
C 0.306 -3.701 0.438
H -0.167 -4.544 -0.052

### CC(=O)Oc1c[nH]c(CN)n1, C6H9N3O2

Rotational constants (GHz): 4.235, 0.512, 0.464

20
CC(=O)Oc1c[nH]c(CN)n1 C6H9N3O2
N 0.168 0.112 -1.066
H 4.238 -0.117 2.721
H -4.067 0.182 -2.525
C 3.850 -0.292 1.724
H -3.412 -1.132 -1.833
N -1.606 0.217 0.242
O 1.893 -0.065 0.470
O 1.670 -0.068 2.717
H -0.609 0.081 2.158
C -1.143 0.213 -1.027
C 2.361 -0.125 1.737
H -2.135 1.409 -2.466
H 4.088 -1.308 1.413
H 4.302 0.389 1.008
C 0.546 0.053 0.240
H -1.595 -0.159 -3.047
H -2.580 0.265 0.481
N -3.391 -0.121 -1.840
C -0.524 0.112 1.093
C -2.054 0.354 -2.200

### CC(=O)Oc1c[nH]c(Cc2ccccc2)n1, C12H12N2O2

Rotational constants (GHz): 1.837, 0.208, 0.202

28
CC(=O)Oc1c[nH]c(Cc2ccccc2)n1 C12H12N2O2
H 2.299 3.576 -2.404
H -1.818 0.425 1.972
C 0.533 3.011 -3.487
C -1.109 -1.706 3.973
N -0.656 0.139 0.168
C -1.081 -0.148 1.450
C 0.285 -0.770 -0.180
C -0.225 0.753 -3.129
H 2.548 1.384 -1.300
C -0.340 -1.247 1.790
N 0.501 -1.631 0.792
C -0.374 1.991 -3.748
H -1.568 -2.458 5.899
H 1.989 -1.066 -1.375
O -0.295 -2.002 2.934
C 1.588 2.788 -2.607
H -0.990 -3.688 4.744
C 0.945 -0.797 -1.524
O -1.899 -0.801 3.977
H -1.193 2.155 -4.434
H 0.421 3.973 -3.967
H 0.493 -1.589 -2.124
C 1.730 1.552 -1.988
C -0.869 -2.666 5.098
C 0.826 0.521 -2.243
H 0.153 -2.558 5.455
H -0.929 -0.044 -3.338
H -0.966 0.903 -0.406